Conformers, computed (isolated molecules, atoms numbered as in the SMILES, hydrogens last, ±0.4 kJ/mol)

O=C(O)[C@H]1N[C@H]1S(=O)(=O)Nc1ncn(/C=N/O)n1:

conformer,shape,relative energy (kJ/mol)
1,O1-C2-O3-H19 4°; O1-C2-C4-N5 -145°; N5-C6-S7-O8 30°; C6-S7-N10-C11 68°; S7-N10-C11-N12 -19°; hydrogen bond N10-H···O1 2.23 Å,0.00
2,O1-C2-O3-H19 -2°; O1-C2-C4-N5 17°; N5-C6-S7-O8 30°; C6-S7-N10-C11 -84°; S7-N10-C11-N12 45°,4.15
3,O1-C2-O3-H19 -3°; O1-C2-C4-N5 -7°; N5-C6-S7-O8 132°; C6-S7-N10-C11 -84°; S7-N10-C11-N12 48°,4.95
4,O1-C2-O3-H19 -2°; O1-C2-C4-N5 19°; N5-C6-S7-O8 168°; C6-S7-N10-C11 -79°; S7-N10-C11-N12 -148°,5.06
5,O1-C2-O3-H19 6°; O1-C2-C4-N5 -161°; N5-C6-S7-O8 166°; C6-S7-N10-C11 -83°; S7-N10-C11-N12 -142°,8.61

O=C(O)[C@H]1N[C@H]1S(=O)(=O)Nc1ncn(/C=N\O)n1:

conformer,shape,relative energy (kJ/mol)
1,O1-C2-O3-H19 -2°; O1-C2-C4-N5 -12°; N5-C6-S7-O8 -138°; C6-S7-N10-C11 51°; S7-N10-C11-N12 -167°,0.00
2,O1-C2-O3-H19 -3°; O1-C2-C4-N5 20°; N5-C6-S7-O8 -177°; C6-S7-N10-C11 91°; S7-N10-C11-N12 -41°; hydrogen bond N5-H···N12 2.24 Å,1.14
3,O1-C2-O3-H19 -3°; O1-C2-C4-N5 -10°; N5-C6-S7-O8 108°; C6-S7-N10-C11 -63°; S7-N10-C11-N12 170°; hydrogen bond N10-H···O1 2.29 Å,2.10
4,O1-C2-O3-H19 -158°; O1-C2-C4-N5 28°; N5-C6-S7-O8 61°; C6-S7-N10-C11 -87°; S7-N10-C11-N12 41°; hydrogen bond O3-H···N12 1.83 Å,5.87
5,O1-C2-O3-H19 6°; O1-C2-C4-N5 -162°; N5-C6-S7-O8 32°; C6-S7-N10-C11 -82°; S7-N10-C11-N12 42°,9.40